Conformers, computed (isolated molecules, atoms numbered as in the SMILES, hydrogens last, from a machine-learned potential, ±0.004 eV)

**OCC(CO)CC(F)(F)F**

conformer: shape | ΔE (eV)
1: H11-O1-C2-C3 173°; O1-C2-C3-C4 62°; C2-C3-C4-O5 -73°; C3-C4-O5-H17 51°; C2-C3-C6-C7 -65°; hydrogen bond O5-H···O1 2.01 Å | 0.000
2: H11-O1-C2-C3 54°; O1-C2-C3-C4 -76°; C2-C3-C4-O5 52°; C3-C4-O5-H17 178°; C2-C3-C6-C7 -178°; hydrogen bond O1-H···O5 1.97 Å | 0.054
3: H11-O1-C2-C3 -73°; O1-C2-C3-C4 178°; C2-C3-C4-O5 68°; C3-C4-O5-H17 88°; C2-C3-C6-C7 178° | 0.067
4: H11-O1-C2-C3 -74°; O1-C2-C3-C4 -56°; C2-C3-C4-O5 70°; C3-C4-O5-H17 -55°; C2-C3-C6-C7 -148°; hydrogen bond O5-H···O1 2.03 Å | 0.072
5: H11-O1-C2-C3 -178°; O1-C2-C3-C4 66°; C2-C3-C4-O5 61°; C3-C4-O5-H17 -170°; C2-C3-C6-C7 -71° | 0.075

**CCCNC(=O)NCBr**

1: C1-C2-C3-N4 -61°; C2-C3-N4-C5 -75°; C3-N4-C5-O6 -7°; N4-C5-N7-C8 0°; C5-N7-C8-Br9 -73° | 0.000
2: C1-C2-C3-N4 -62°; C2-C3-N4-C5 99°; C3-N4-C5-O6 6°; N4-C5-N7-C8 164°; C5-N7-C8-Br9 -81° | 0.022
3: C1-C2-C3-N4 -178°; C2-C3-N4-C5 83°; C3-N4-C5-O6 -4°; N4-C5-N7-C8 1°; C5-N7-C8-Br9 -74° | 0.030
4: C1-C2-C3-N4 -179°; C2-C3-N4-C5 174°; C3-N4-C5-O6 -6°; N4-C5-N7-C8 0°; C5-N7-C8-Br9 -74° | 0.035
5: C1-C2-C3-N4 -65°; C2-C3-N4-C5 -173°; C3-N4-C5-O6 6°; N4-C5-N7-C8 -1°; C5-N7-C8-Br9 73° | 0.037

**CS(=O)(=O)c1cc2c(cn1)[C@@](CN)([N+](=O)[O-])CC2**

1: C1-S2-C5-C6 134°; C8-C11-C12-N13 67°; C11-C12-N13-H26 83°; C8-C11-N14-O15 -152° | 0.000
2: C1-S2-C5-C6 135°; C8-C11-C12-N13 178°; C11-C12-N13-H26 54°; C8-C11-N14-O15 -82° | 0.030
3: C1-S2-C5-C6 136°; C8-C11-C12-N13 -60°; C11-C12-N13-H26 -160°; C8-C11-N14-O15 150° | 0.051
4: C1-S2-C5-C6 133°; C8-C11-C12-N13 -61°; C11-C12-N13-H26 76°; C8-C11-N14-O15 -102° | 0.057
5: C1-S2-C5-C6 -171°; C8-C11-C12-N13 178°; C11-C12-N13-H26 -67°; C8-C11-N14-O15 99° | 0.069

**COC[C@@H](C)CC(N)=O**

1: C1-O2-C3-C4 -175°; O2-C3-C4-C5 -175°; C3-C4-C6-C7 -56°; C4-C6-C7-N8 93°; C6-C7-N8-H21 -171°; hydrogen bond N8-H···O2 2.27 Å | 0.000
2: C1-O2-C3-C4 177°; O2-C3-C4-C5 -69°; C3-C4-C6-C7 54°; C4-C6-C7-N8 -99°; C6-C7-N8-H21 170° | 0.003
3: C1-O2-C3-C4 180°; O2-C3-C4-C5 -64°; C3-C4-C6-C7 169°; C4-C6-C7-N8 143°; C6-C7-N8-H21 3° | 0.046
4: C1-O2-C3-C4 -179°; O2-C3-C4-C5 178°; C3-C4-C6-C7 171°; C4-C6-C7-N8 157°; C6-C7-N8-H21 169° | 0.050
5: C1-O2-C3-C4 180°; O2-C3-C4-C5 175°; C3-C4-C6-C7 172°; C4-C6-C7-N8 -78°; C6-C7-N8-H21 -177° | 0.062